Enthalpies of isomers (computed, isolated molecules, 298.15 K)

C8H12O3S (±0.01 eV)

isomer: enthalpy above the lowest of these (eV)
C=C(C)CC(=O)/C=C/S(C)(=O)=O: 0.000
C=C(C)CC(=O)/C=C\S(C)(=O)=O: 0.100

C9H16O (±0.009 eV)

CC(=O)C/C=C(/C)C(C)C: 0.000
CC(=O)C/C=C(\C)C(C)C: 0.000

C10H11NO5S (±0.012 eV)

CS(=O)(=O)C/C(O)=C/c1ccc([N+](=O)[O-])cc1: 0.000
CS(=O)(=O)C/C(O)=C\c1ccc([N+](=O)[O-])cc1: 0.126

C6H9F2NO (±0.009 eV)

CN(/C=C/C=O)CC(F)F: 0.000
CN(/C=C\C=O)CC(F)F: 0.169

C13H14 (±0.02 eV)

C=C[C@H]1C=C(c2ccc(C)cc2)C1: 0.000
C#CC[C@H](C(=C)C)c1ccccc1: 0.411

C9H17NS (±0.009 eV)

CS[C@]12CCNCC[C@H]1CC2: 0.000
CS[C@]12CCNCC[C@@H]1CC2: 0.092

C8H18O3 (±0.009 eV)

CC(C)[C@H](O)[C@H](O)CCCO: 0.000
CC(C)[C@H](O)[C@@H](O)CCCO: 0.082

C10H9F2NO (±0.01 eV)

NC(=O)c1cccc(/C=C/C(F)F)c1: 0.000
NC(=O)c1cccc(/C=C\C(F)F)c1: 0.066